Reaction enthalpies from bond strengths (calculated, isolated molecules, 298.15 K, bond dissociation enthalpies in kJ/mol, from a machine-learned potential, ±2 kJ/mol):

CC(C)(C)CC=CC(=O)CO + S (hydrogen sulfide) -> O=C(S)CO + C=CCC(C)(C)C: ΔH 19.1 kJ/mol
  broken: C-C in CC(C)(C)CC=CC(=O)CO 419.3, S-H in S (hydrogen sulfide) 380.5
  formed: C-S in O=C(S)CO 316.0, C-H in C=CCC(C)(C)C 464.7